Computed acidities (isolated molecules, 298.15 K, ±0.02 eV):

CC(O)C(O)C(F)(F)F

ion formed	atom	deprotonation enthalpy (eV)
CC(O)C([O-])C(F)(F)F	O	15.104
CC([O-])C(O)C(F)(F)F	O	15.192

CC(O)C(O)C(F)F

ion formed	atom	deprotonation enthalpy (eV)
CC(O)C([O-])C(F)F	O	15.328
CC([O-])C(O)C(F)F	O	15.428

CC(O)C(O)C=O

ion formed	atom	deprotonation enthalpy (eV)
CC([O-])C(O)C=O	O	15.323
CC(O)C([O-])C=O	O	15.328
CC(O)[C-](O)C=O	C	15.341

CC(O)C(O)CC#N

ion formed	atom	deprotonation enthalpy (eV)
CC(O)C([O-])CC#N	O	15.198
CC([O-])C(O)CC#N	O	15.236
CC(O)C(O)[CH-]C#N	C	15.508

CC(O)C(O)CCO

ion formed	atom	deprotonation enthalpy (eV)
CC(O)C([O-])CCO	O	15.155
CC([O-])C(O)CCO	O	15.396

CC(O)C(O)CF

ion formed	atom	deprotonation enthalpy (eV)
CC(O)C([O-])CF	O	15.428
CC([O-])C(O)CF	O	15.512

CC(O)C(O)CO

ion formed	atom	deprotonation enthalpy (eV)
CC(O)C([O-])CO	O	15.282
CC([O-])C(O)CO	O	15.293
CC(O)C(O)C[O-]	O	15.350

CC(O)C(O)O

ion formed	atom	deprotonation enthalpy (eV)
CC(O)C([O-])O	O	15.401